**Calculated isomers of C10H10N2O5 (isolated molecules, 298.15 K, ±0.3 kcal/mol)**

isomer	enthalpy above the lowest of these (kcal/mol)
O=C(O)[C@H](N[C@@H]1CO1)c1ccc([N+](=O)[O-])cc1	1.2
O=C(O)[C@H](N[C@H]1CO1)c1ccc([N+](=O)[O-])cc1	0.0